**Computed tautomeric equilibria (gas phase, 298.15 K, ±0.5 kcal/mol)**

tautomer A: tautomer B, ΔH (A to B) (kcal/mol), ΔG (A to B) (kcal/mol)
O=c1nn[nH]n1C=NO: ON=Cn1nnnc1O, -10.0, -9.5
O=c1[nH]nnn1C=NO: ON=Cn1nnnc1O, 7.1, 7.7
O=NCn1nnnc1O: ON=Cn1nnnc1O, -14.9, -14.3
O=NCn1nn[nH]c1=O: ON=Cn1nnnc1O, -5.2, -4.5
OOC(O)=Cc1ccc(Cl)cc1: O=C(Cc1ccc(Cl)cc1)OO, -22.4, -21.8
C=C(O)Nc1cc(F)cc(C=O)c1: CC(=O)Nc1cc(F)cc(C=O)c1, -24.2, -24.8
CC(O)=Nc1cc(F)cc(C=O)c1: CC(=O)Nc1cc(F)cc(C=O)c1, -10.2, -10.6
OC1=CC1Oc1ccccc1: O=C1CC1Oc1ccccc1, -12.7, -12.6
OC1=C(Oc2ccccc2)C1: O=C1CC1Oc1ccccc1, -22.6, -22.2
C=CC=CC(O)=CN: C=CC=CC(=O)CN, -4.4, -5.2
CCC=CC(=O)C=N: C=CC=CC(=O)CN, 1.3, 1.1
C=CC=CC(O)C=N: C=CC=CC(=O)CN, -12.8, -13.4
CC=CCC(=O)C=N: C=CC=CC(=O)CN, -0.1, 0.0
C=CC1CCC(O)=C(C)C1: C=CC1CCC(=O)C(C)C1, -9.3, -8.8
C=CC1CC=C(O)C(C)C1: C=CC1CCC(=O)C(C)C1, -10.4, -10.5
CS(=O)(=O)c1ccccc1O: CS(=O)(=O)C1C=CC=CC1=O, 22.8, 21.9
CS(=O)(=O)C1=CC=CCC1=O: CS(=O)(=O)C1C=CC=CC1=O, -0.6, -0.4
CC(CCF)OC(O)C=S: CC(CCF)OC(=O)CS, -27.9, -28.4
CC(CCF)OC(O)=CS: CC(CCF)OC(=O)CS, -20.4, -21.0